# Enthalpies of isomers of C15H25NO4S (calculated, gas phase, 298.15 K, ±0.9 kcal/mol)

| isomer | relative enthalpy (kcal/mol) |
| --- | --- |
| CC(C)(C)[C@@H]1OCSC[C@@H]1C(=O)NC1(C(=O)O)CCCC1 | 0.0 |
| CC(=O)N[C@@]12CCCC[C@@H]3CS[C@H](O)CO[C@]31OCCC2 | 24.9 |
| CC(=O)N1CO[C@@H]2OCO[C@]2(CC[C@H]2CCCCSC2)C1 | 34.7 |
| O=C(NC1CCOCOCC1)[C@@]12CSCC[C@@H]1CCCO2 | 35.2 |
| CC(=O)[C@@](C)(O[C@]1(S)C[C@H](CCO)C1)C(=O)N1CCCC1 | 48.6 |
| CS(=O)(=O)[C@@H]1C[C@@H]2CC[C@@H]([N+](=O)[O-])CC[C@@]23CCCC[C@@H]13 | 76.7 |